Electron affinities of radicals, computed (gas phase, 298.15 K, ±1.8 kJ/mol)

radical: anion, electron affinity (kJ/mol)
[NH]c1coc(C2CC2)n1: [NH-]c1coc(C2CC2)n1, 120
[NH]c1coc(C=O)n1: [NH-]c1coc(C=O)n1, 193
[NH]c1coc(Cc2ccccc2)n1: [NH-]c1coc(Cc2ccccc2)n1, 131
[NH]c1coc(F)n1: [NH-]c1coc(F)n1, 155
[NH]c1coc(N)n1: [NH-]c1coc(N)n1, 108
[NH]c1nc(N)co1: [NH-]c1nc(N)co1, 165
[NH]c1coc(O)n1: [NH-]c1coc(O)n1, 129
Nc1coc([O])n1: Nc1coc([O-])n1, 203
[NH]c1coc(S)n1: [NH-]c1coc(S)n1, 143
Nc1coc([S])n1: Nc1coc([S-])n1, 242
[NH]c1cocn1: [NH-]c1cocn1, 131
[NH]c1nc(-c2ccccc2)co1: [NH-]c1nc(-c2ccccc2)co1, 207
[NH]c1nc(Br)co1: [NH-]c1nc(Br)co1, 224
[NH]c1nc(C(=O)O)co1: [NH-]c1nc(C(=O)O)co1, 271
Nc1nc(C([O])=O)co1: Nc1nc(C(=O)[O-])co1, 341
[NH]c1nc(C2CC2)co1: [NH-]c1nc(C2CC2)co1, 180